A distorted molecule: calculated positions (Å) and forces (eV/Å, ±0.009); atoms in the order of the SMILES, hydrogens last

**CO[C@H]1C(=O)NC(=O)[C@@H]1CC#N**

Energy above the relaxed shape: 1.596 eV

20
positions, forces
C -0.104 -1.789 2.124 3.172 2.459 1.680
O -0.753 -0.950 1.237 -1.830 -0.313 0.716
C 0.044 -0.460 0.276 -1.116 0.760 -2.037
C 0.346 -1.435 -0.801 1.573 -2.282 -2.182
O 0.724 -2.593 -0.719 -0.527 0.629 0.698
N 0.250 -0.822 -2.032 -0.224 1.650 -1.452
C -0.242 0.548 -1.981 0.877 -9.202 8.422
O -0.389 1.236 -2.831 -1.079 6.760 -7.788
C -0.684 0.626 -0.514 1.307 3.055 0.098
C -0.402 2.114 -0.032 -0.146 -3.277 1.409
C 0.985 2.380 0.094 5.956 0.831 -0.170
N 2.176 2.540 0.118 -4.465 -0.602 0.025
H -0.785 -2.002 2.883 -1.101 -0.546 1.186
H 0.789 -1.105 2.671 -1.892 -2.004 -1.350
H 0.299 -2.674 1.683 0.351 -0.401 -0.344
H 0.963 -0.131 0.667 1.501 0.736 0.556
H 0.483 -1.236 -2.955 -0.064 0.062 1.334
H -1.747 0.516 -0.464 -0.601 -0.425 -0.013
H -0.832 2.137 0.942 -0.444 0.449 0.865
H -0.853 2.806 -0.633 -1.248 1.661 -1.654